**Bond dissociation enthalpies (computed, gas phase, 298.15 K, some bonds left out, ±0.5 kcal/mol)**

**CC(C)CC(C=O)Oc1ccccc1**

bond	radicals formed	bond dissociation enthalpy (kcal/mol)
C-C	[CH3] + C[CH]CC(C=O)Oc1ccccc1	88.7
C-C	C[CH]C + [CH2]C(C=O)Oc1ccccc1	88.8
C-C	[CH2]C(C)C + O=C[CH]Oc1ccccc1	76.8
C-C	CC(C)C[CH]Oc1ccccc1 + [CH]=O	79.0
C-O	CC(C)C[CH]C=O + [O]c1ccccc1	56.9
C-O	CC(C)CC([O])C=O + [c]1ccccc1	101.9
C-H	[CH2]C(C)CC(C=O)Oc1ccccc1 + [H]	102.4
C-H	C[C](C)CC(C=O)Oc1ccccc1 + [H]	96.6
C-H	CC(C)[CH]C(C=O)Oc1ccccc1 + [H]	99.8
C-H	CC(C)C[C](C=O)Oc1ccccc1 + [H]	83.3
C-H	CC(C)CC([C]=O)Oc1ccccc1 + [H]	89.8
C-H	CC(C)CC(C=O)Oc1[c]cccc1 + [H]	112.4
C-H	CC(C)CC(C=O)Oc1c[c]ccc1 + [H]	112.6
C-H	CC(C)CC(C=O)Oc1cc[c]cc1 + [H]	113.8

**O=C(c1cccs1)C1CC1**

bond	radicals formed	bond dissociation enthalpy (kcal/mol)
C-C	O=[C]C1CC1 + [c]1cccs1	104.8
C-C	O=[C]c1cccs1 + [CH]1CC1	96.0
C-H	O=C(c1[c]ccs1)C1CC1 + [H]	114.8
C-H	O=C(c1c[c]cs1)C1CC1 + [H]	115.5
C-H	O=C(c1cc[c]s1)C1CC1 + [H]	117.2
C-H	O=C([C]1CC1)c1cccs1 + [H]	105.4
C-H	O=C(c1cccs1)C1[CH]C1 + [H]	109.5

**C(=CC1CCCc2nonc2N1)C1CCc2cnccc2C1**

bond	radicals formed	bond dissociation enthalpy (kcal/mol)
C-C	[CH]=CC1CCc2cnccc2C1 + [CH]1CCCc2nonc2N1	95.1
C-C	[CH]=CC1CCCc2nonc2N1 + [CH]1CCc2cnccc2C1	100.9
C-H	[C](=CC1CCCc2nonc2N1)C1CCc2cnccc2C1 + [H]	108.9
C-H	[C](=CC1CCc2cnccc2C1)C1CCCc2nonc2N1 + [H]	110.2
C-H	C(=CC1CCc2cnccc2C1)[C]1CCCc2nonc2N1 + [H]	79.9
C-H	[CH]1CCc2nonc2NC1C=CC1CCc2cnccc2C1 + [H]	99.7
C-H	[CH]1Cc2nonc2NC(C=CC2CCc3cnccc3C2)C1 + [H]	99.3
C-H	[CH]1CCC(C=CC2CCc3cnccc3C2)Nc2nonc21 + [H]	90.2
N-H	C(=CC1CCCc2nonc2[N]1)C1CCc2cnccc2C1 + [H]	96.1
C-H	C(=CC1CCCc2nonc2N1)[C]1CCc2cnccc2C1 + [H]	85.0
C-H	[CH]1Cc2cnccc2CC1C=CC1CCCc2nonc2N1 + [H]	99.3
C-H	[CH]1CC(C=CC2CCCc3nonc3N2)Cc2ccncc21 + [H]	86.1
C-H	[c]1nccc2c1CCC(C=CC1CCCc3nonc3N1)C2 + [H]	106.7
C-H	[c]1cc2c(cn1)CCC(C=CC1CCCc3nonc3N1)C2 + [H]	107.7
C-H	[c]1cncc2c1CC(C=CC1CCCc3nonc3N1)CC2 + [H]	113.3
C-H	[CH]1c2ccncc2CCC1C=CC1CCCc2nonc2N1 + [H]	87.1

**NC#CCSC1CCC1[N+](=O)[O-]**

bond	radicals formed	bond dissociation enthalpy (kcal/mol)
C-N	[NH2] + [C]#CCSC1CCC1[N+](=O)[O-]	123.4
C-C	[C]#CN + [CH2]SC1CCC1[N+](=O)[O-]	104.7
C-S	[CH2]C#CN + O=[N+]([O-])C1CCC1[S]	64.6
C-S	NC#CC[S] + O=[N+]([O-])C1[CH]CC1	81.0
N-H	[NH]C#CCSC1CCC1[N+](=O)[O-] + [H]	86.9
C-H	NC#C[CH]SC1CCC1[N+](=O)[O-] + [H]	82.6
C-H	NC#CCS[C]1CCC1[N+](=O)[O-] + [H]	93.7
C-H	NC#CCSC1[CH]CC1[N+](=O)[O-] + [H]	100.9
C-H	NC#CCSC1C[CH]C1[N+](=O)[O-] + [H]	101.4
C-H	NC#CCSC1CC[C]1[N+](=O)[O-] + [H]	98.7

**CSC(C=O)C1C(C=O)N1C=O**

bond	radicals formed	bond dissociation enthalpy (kcal/mol)
C-S	[CH3] + O=CC([S])C1C(C=O)N1C=O	75.6
C-S	C[S] + O=C[CH]C1C(C=O)N1C=O	64.0
C-C	CS[CH]C1C(C=O)N1C=O + [CH]=O	75.2
C-C	CS[CH]C=O + O=CC1[CH]N1C=O	79.2
C-C	CSC(C=O)C1[CH]N1C=O + [CH]=O	89.3
C-N	CSC(C=O)C1[N]C1C=O + [CH]=O	84.6
C-H	[CH2]SC(C=O)C1C(C=O)N1C=O + [H]	95.4
C-H	CS[C](C=O)C1C(C=O)N1C=O + [H]	81.1
C-H	CSC([C]=O)C1C(C=O)N1C=O + [H]	91.5
C-H	CSC(C=O)[C]1C(C=O)N1C=O + [H]	103.6
C-H	CSC(C=O)C1[C](C=O)N1C=O + [H]	98.7
C-H	CSC(C=O)C1C([C]=O)N1C=O + [H]	90.1
C-H	CSC(C=O)C1C(C=O)N1[C]=O + [H]	95.1